**Reaction thermochemistry (computed, isolated molecules, 298.15 K, from a machine-learned potential, ±0.6 kcal/mol)**

reaction,heat of reaction (kcal/mol),Gibbs energy of reaction (kcal/mol),log10 K
OCC1CC2CC2C1 + hydrogen ([H][H]) -> hydroxymethylcyclohexane (OCC1CCCCC1),-38.3,-29.8,21.9
OCC1CC2CC2C1 + methane (C) -> CC1CC2CC2C1 + methanol (CO),8.6,6.5,-4.8
OCC1CC2CC2C1 + hydrogen ([H][H]) -> CC1CCC(CO)C1,-34.5,-26.9,19.7
OCC1CC2CC2C1 + chlorine (ClCl) -> OCC1(Cl)CC2CC2C1 + hydrogen chloride (Cl),-32.9,-31.8,23.3
OCC1CC2CC2C1 -> O=CC1CC2CC2C1 + hydrogen ([H][H]),16.6,7.7,-5.6
OCC1CC2CC2C1 -> C=C1CC2CC2C1 + water (O),6.4,-4.7,3.4
OCC1CC2CC2C1 + chlorine (ClCl) -> OCC1CC2CC2C1Cl + hydrogen chloride (Cl),-31.6,-31.2,22.9
OCC1CC2CCCC12 + methane (C) -> CC1CC2CCCC12 + methanol (CO),6.0,4.0,-3.0
OCC1CC2CCCC12 + hydrogen ([H][H]) -> OCCCC1CCCC1,-28.7,-22.3,16.3
OCC1CC2CCCC12 + chlorine (ClCl) -> OCC1CC2CCC(Cl)C12 + hydrogen chloride (Cl),-32.2,-31.6,23.1
OCC1CC2CCCC12 -> C=C1CC2CCCC12 + water (O),8.1,-3.0,2.2
OCC1CC2CCCC12 + hydrogen ([H][H]) -> CC(CO)C1CCCC1,-29.8,-23.1,16.9
OCC1CC2CCCC12 -> O=CC1CC2CCCC12 + hydrogen ([H][H]),16.3,7.6,-5.6
OCC1CC2CCCC12 + chlorine (ClCl) -> OCC1CC2CC(Cl)CC12 + hydrogen chloride (Cl),-31.2,-30.7,22.5
OCC1CCCCCC1 + chlorine (ClCl) -> OCC1CCCCC(Cl)C1 + hydrogen chloride (Cl),-32.7,-32.4,23.7
OCC1CCCCCC1 + methane (C) -> CC1CCCCCC1 + methanol (CO),5.5,3.6,-2.6
OCC1CCCCCC1 + chlorine (ClCl) -> OC(Cl)C1CCCCCC1 + hydrogen chloride (Cl),-35.3,-34.6,25.4
OCC1CCCCCC1 -> O=CC1CCCCCC1 + hydrogen ([H][H]),16.1,7.1,-5.2
OCC1CCCCCC1 -> C=C1CCCCCC1 + water (O),4.7,-6.5,4.8
OCC1CCCN1 -> C=C1CCCN1 + water (O),3.7,-7.6,5.6
OCC1CCCN1 + chlorine (ClCl) -> OCC1CCC(Cl)N1 + hydrogen chloride (Cl),-36.8,-36.2,26.6
OCC1CCCN1 -> O=CC1CCCN1 + hydrogen ([H][H]),19.1,10.1,-7.4
OCC1CCCN1 + chlorine (ClCl) -> OC(Cl)C1CCCN1 + hydrogen chloride (Cl),-36.2,-35.5,26.0
OCC1CCCN1 + methane (C) -> CC1CCCN1 + methanol (CO),8.1,5.7,-4.2
OCC1CCCNC1 + methane (C) -> CC1CCCNC1 + methanol (CO),4.9,3.1,-2.3
OCC1CCCNC1 -> O=CC1CCCNC1 + hydrogen ([H][H]),15.7,7.2,-5.3
OCC1CCCNC1 -> C=C1CCCNC1 + water (O),6.8,-4.1,3.0
OCC1CCCNC1 + chlorine (ClCl) -> OCC1CNCCC1Cl + hydrogen chloride (Cl),-33.0,-32.0,23.4
OCC1CCCNC1 + chlorine (ClCl) -> OC(Cl)C1CCCNC1 + hydrogen chloride (Cl),-35.3,-34.3,25.1